Isomers, calculated (isolated molecules, 298.15 K)

C5H7F3O5 (±0.2 kcal/mol):

isomer,relative enthalpy (kcal/mol)
O=C(O)[C@@H](O)[C@H](O)COC(F)(F)F,0.0
O=C(O)[C@@H](O)[C@@H](O)COC(F)(F)F,0.6

C10H11NO3 (±0.6 kcal/mol):

isomer,relative enthalpy (kcal/mol)
CC(=O)N[C@@H]1O[C@@H]1Oc1ccccc1,27.3
Nc1ccc([C@@H]2C(=O)OC[C@@H]2O)cc1,0.0
CC(=O)O[C@@H]1O[C@H]1c1ccc(N)cc1,21.2
COc1ccc([C@@H]2O[C@H]2C(N)=O)cc1,28.5
CO[C@@H]1COC(=O)[C@H]1c1ccncc1,19.4
N[C@@H]1COC(=O)[C@@H]1Oc1ccccc1,15.1
CC(=O)O[C@@H]1N[C@H]1Oc1ccccc1,34.0
COC(=O)[C@@H]1O[C@H]1c1ccc(N)cc1,28.1

C13H16 (±0.2 kcal/mol):

isomer,relative enthalpy (kcal/mol)
C=C(C)/C=C\CCc1ccccc1,3.1
C=C(C)/C=C/CCc1ccccc1,0.0

C6H9F3O (±0.2 kcal/mol):

isomer,relative enthalpy (kcal/mol)
COC[C@@H]1C[C@@H]1C(F)(F)F,2.7
COC[C@@H]1C[C@H]1C(F)(F)F,0.0